**Calculated reaction energies (isolated molecules, 298.15 K, from a machine-learned potential, ±4 kJ/mol)**

reaction: type | reaction enthalpy (kJ/mol)
CN(C)c1cccc2ccc(C(F)(F)F)cc12 + methane (C) → Cc1ccc2cccc(N(C)C)c2c1 + fluoroform (FC(F)F): exchange of groups with methane | 24.6
CN(C)c1cccc2ccc(C(F)(F)F)cc12 + chlorine (ClCl) → CN(CCl)c1cccc2ccc(C(F)(F)F)cc12 + hydrogen chloride (Cl): chlorination of a saturated carbon | -138.7
CN(C)c1cccc2ccc(C(F)(F)F)cc12 + chlorine (ClCl) → CN(C)c1cc(Cl)cc2ccc(C(F)(F)F)cc12 + hydrogen chloride (Cl): chlorination of the aromatic ring | -123.6
CN(C)c1cccc2ccc(C(F)(F)F)cc12 + chlorine (ClCl) → CN(C)c1ccc(Cl)c2ccc(C(F)(F)F)cc12 + hydrogen chloride (Cl): chlorination of the aromatic ring | -120.4
CN(C)c1cccc2ccc(C(F)(F)F)cc12 + nitric acid (O[N+](=O)[O-]) → CN(C)c1cccc2cc([N+](=O)[O-])c(C(F)(F)F)cc12 + water (O): nitration of the aromatic ring with nitric acid | -95.4
CN(C)c1cccc2ccc(C(F)(F)F)cc12 + nitric acid (O[N+](=O)[O-]) → CN(C)c1ccc([N+](=O)[O-])c2ccc(C(F)(F)F)cc12 + water (O): nitration of the aromatic ring with nitric acid | -112.8
CN(C)c1cccc2ccc(C(N)=O)cc12 + water (O) → CN(C)c1cccc2ccc(C(=O)O)cc12 + ammonia (N): hydrolysis of the C(=O)-N bond | 0.2
CN(C)c1cccc2ccc(C(N)=O)cc12 + nitric acid (O[N+](=O)[O-]) → CN(C)c1cccc2c([N+](=O)[O-])cc(C(N)=O)cc12 + water (O): nitration of the aromatic ring with nitric acid | -109.9
CN(C)c1cccc2ccc(C(N)=O)cc12 + chlorine (ClCl) → CN(C)c1cccc2cc(Cl)c(C(N)=O)cc12 + hydrogen chloride (Cl): chlorination of the aromatic ring | -111.0
CN(C)c1cccc2ccc(C(N)=O)cc12 + chlorine (ClCl) → CN(CCl)c1cccc2ccc(C(N)=O)cc12 + hydrogen chloride (Cl): chlorination of a saturated carbon | -138.3
CN(C)c1cccc2ccc(C(N)=O)cc12 + nitric acid (O[N+](=O)[O-]) → CN(C)c1cc([N+](=O)[O-])cc2ccc(C(N)=O)cc12 + water (O): nitration of the aromatic ring with nitric acid | -129.1
CN(C)c1cccc2ccc(C(N)=O)cc12 + methane (C) → Cc1ccc2cccc(N(C)C)c2c1 + formamide (NC=O): exchange of groups with methane | 36.6
CN(C)c1cccc2ccc(C(N)=O)cc12 + chlorine (ClCl) → CN(C)c1ccc(Cl)c2ccc(C(N)=O)cc12 + hydrogen chloride (Cl): chlorination of the aromatic ring | -120.8
CN(C)c1cccc2ccc(C3CC3)cc12 + chlorine (ClCl) → CN(C)c1cccc2ccc(C3CC3Cl)cc12 + hydrogen chloride (Cl): chlorination of a saturated carbon | -118.5
CN(C)c1cccc2ccc(C3CC3)cc12 + chlorine (ClCl) → CN(C)c1cccc2ccc(C3(Cl)CC3)cc12 + hydrogen chloride (Cl): chlorination of a saturated carbon | -120.3
CN(C)c1cccc2ccc(C3CC3)cc12 + chlorine (ClCl) → CN(C)c1ccc(Cl)c2ccc(C3CC3)cc12 + hydrogen chloride (Cl): chlorination of the aromatic ring | -123.2
CN(C)c1cccc2ccc(C3CC3)cc12 + nitric acid (O[N+](=O)[O-]) → CN(C)c1cccc2c([N+](=O)[O-])cc(C3CC3)cc12 + water (O): nitration of the aromatic ring with nitric acid | -115.8
CN(C)c1cccc2ccc(C3CC3)cc12 + hydrogen ([H][H]) → CC(C)c1ccc2cccc(N(C)C)c2c1: opening of the three-membered ring with hydrogen | -153.3
CN(C)c1cccc2ccc(C3CC3)cc12 + chlorine (ClCl) → CN(C)c1cc(Cl)cc2ccc(C3CC3)cc12 + hydrogen chloride (Cl): chlorination of the aromatic ring | -124.8
CN(C)c1cccc2ccc(C3CC3)cc12 + nitric acid (O[N+](=O)[O-]) → CN(C)c1c([N+](=O)[O-])ccc2ccc(C3CC3)cc12 + water (O): nitration of the aromatic ring with nitric acid | -109.4
CN(C)c1cccc2ccc(C3CC3)cc12 + hydrogen ([H][H]) → CCCc1ccc2cccc(N(C)C)c2c1: opening of the three-membered ring with hydrogen | -149.1
CN(C)c1cccc2ccc(F)cc12 + chlorine (ClCl) → CN(C)c1cc(Cl)cc2ccc(F)cc12 + hydrogen chloride (Cl): chlorination of the aromatic ring | -124.0
CN(C)c1cccc2ccc(F)cc12 + chlorine (ClCl) → CN(C)c1cccc2ccc(F)c(Cl)c12 + hydrogen chloride (Cl): chlorination of the aromatic ring | -83.6
CN(C)c1cccc2ccc(F)cc12 + nitric acid (O[N+](=O)[O-]) → CN(C)c1cccc2cc([N+](=O)[O-])c(F)cc12 + water (O): nitration of the aromatic ring with nitric acid | -99.0
CN(C)c1cccc2ccc(F)cc12 + chlorine (ClCl) → CN(CCl)c1cccc2ccc(F)cc12 + hydrogen chloride (Cl): chlorination of a saturated carbon | -139.7
CN(C)c1cccc2ccc(F)cc12 + nitric acid (O[N+](=O)[O-]) → CN(C)c1c([N+](=O)[O-])ccc2ccc(F)cc12 + water (O): nitration of the aromatic ring with nitric acid | -107.0
COC(=O)c1ccc2cccc(Br)c2c1 + chlorine (ClCl) → COC(=O)c1cc(Cl)c2cccc(Br)c2c1 + hydrogen chloride (Cl): chlorination of the aromatic ring | -118.8
COC(=O)c1ccc2cccc(Br)c2c1 + nitric acid (O[N+](=O)[O-]) → COC(=O)c1ccc2ccc([N+](=O)[O-])c(Br)c2c1 + water (O): nitration of the aromatic ring with nitric acid | -95.5
COC(=O)c1ccc2cccc(Br)c2c1 + hydrogen chloride (Cl) → COC(=O)c1ccc2cccc(Cl)c2c1 + hydrogen bromide (Br): exchange of bromine for chlorine | 4.2
COC(=O)c1ccc2cccc(Br)c2c1 + nitric acid (O[N+](=O)[O-]) → COC(=O)c1ccc2c([N+](=O)[O-])ccc(Br)c2c1 + water (O): nitration of the aromatic ring with nitric acid | -105.0
COC(=O)c1ccc2cccc(Br)c2c1 + chlorine (ClCl) → O=C(OCCl)c1ccc2cccc(Br)c2c1 + hydrogen chloride (Cl): chlorination of a saturated carbon | -111.5
COC(=O)c1ccc2cccc(Br)c2c1 + water (O) → methanol (CO) + O=C(O)c1ccc2cccc(Br)c2c1: hydrolysis of the C(=O)-O bond | 21.1
COC(=O)c1ccc2cccc(Br)c2c1 + chlorine (ClCl) → COC(=O)c1ccc2c(Cl)ccc(Br)c2c1 + hydrogen chloride (Cl): chlorination of the aromatic ring | -118.6
COC(=O)c1ccc2cccc(Br)c2c1 + methane (C) → methyl formate (COC=O) + Cc1ccc2cccc(Br)c2c1: exchange of groups with methane | 39.1
COC(=O)c1ccc2cccc(C#N)c2c1 + chlorine (ClCl) → N#Cc1cccc2ccc(C(=O)OCCl)cc12 + hydrogen chloride (Cl): chlorination of a saturated carbon | -116.4
COC(=O)c1ccc2cccc(C#N)c2c1 + methane (C) → methyl formate (COC=O) + Cc1ccc2cccc(C#N)c2c1: exchange of groups with methane | 36.5
COC(=O)c1ccc2cccc(C#N)c2c1 + methane (C) → hydrogen cyanide (C#N) + COC(=O)c1ccc2cccc(C)c2c1: exchange of groups with methane | 36.4
COC(=O)c1ccc2cccc(C#N)c2c1 + nitric acid (O[N+](=O)[O-]) → COC(=O)c1ccc2cccc(C#N)c2c1[N+](=O)[O-] + water (O): nitration of the aromatic ring with nitric acid | -64.3
COC(=O)c1ccc2cccc(C#N)c2c1 + water (O) → COC(=O)c1ccc2cccc(C(N)=O)c2c1: addition of water to the C≡N bond | -64.5
COC(=O)c1ccc2cccc(C#N)c2c1 + chlorine (ClCl) → COC(=O)c1ccc2cc(Cl)cc(C#N)c2c1 + hydrogen chloride (Cl): chlorination of the aromatic ring | -117.5
COC(=O)c1ccc2cccc(C#N)c2c1 + nitric acid (O[N+](=O)[O-]) → COC(=O)c1cc2c(C#N)cccc2cc1[N+](=O)[O-] + water (O): nitration of the aromatic ring with nitric acid | -92.9
COC(=O)c1ccc2cccc(C#N)c2c1 + water (O) → methanol (CO) + N#Cc1cccc2ccc(C(=O)O)cc12: hydrolysis of the C(=O)-O bond | 21.9
COC(=O)c1ccc2cccc(C(C)(C)C)c2c1 + water (O) → CC(C)(C)c1cccc2ccc(C(=O)O)cc12 + methanol (CO): hydrolysis of the C(=O)-O bond | 20.7
COC(=O)c1ccc2cccc(C(C)(C)C)c2c1 + nitric acid (O[N+](=O)[O-]) → COC(=O)c1ccc2c([N+](=O)[O-])ccc(C(C)(C)C)c2c1 + water (O): nitration of the aromatic ring with nitric acid | -110.0
COC(=O)c1ccc2cccc(C(C)(C)C)c2c1 + chlorine (ClCl) → COC(=O)c1ccc2ccc(Cl)c(C(C)(C)C)c2c1 + hydrogen chloride (Cl): chlorination of the aromatic ring | -78.7
COC(=O)c1ccc2cccc(C(C)(C)C)c2c1 + chlorine (ClCl) → COC(=O)c1ccc2cccc(C(C)(C)C)c2c1Cl + hydrogen chloride (Cl): chlorination of the aromatic ring | -39.5
COC(=O)c1ccc2cccc(C(C)(C)C)c2c1 + chlorine (ClCl) → CC(C)(C)c1cccc2ccc(C(=O)OCCl)cc12 + hydrogen chloride (Cl): chlorination of a saturated carbon | -118.3
COC(=O)c1ccc2cccc(C(C)(C)C)c2c1 + methane (C) → isobutane (CC(C)C) + COC(=O)c1ccc2cccc(C)c2c1: exchange of groups with methane | -8.1
COC(=O)c1ccc2cccc(C(C)(C)C)c2c1 + nitric acid (O[N+](=O)[O-]) → COC(=O)c1cc2c(C(C)(C)C)cccc2cc1[N+](=O)[O-] + water (O): nitration of the aromatic ring with nitric acid | -101.6
COC(=O)c1ccc2cccc(C(C)(C)C)c2c1 + chlorine (ClCl) → COC(=O)c1ccc2cccc(C(C)(C)CCl)c2c1 + hydrogen chloride (Cl): chlorination of a saturated carbon | -117.7
COC(=O)c1ccc2cccc(C(C)C)c2c1 + methane (C) → propane (CCC) + COC(=O)c1ccc2cccc(C)c2c1: exchange of groups with methane | 10.6
COC(=O)c1ccc2cccc(C(C)C)c2c1 + chlorine (ClCl) → COC(=O)c1ccc2cccc(C(C)(C)Cl)c2c1 + hydrogen chloride (Cl): chlorination of a saturated carbon | -119.1
COC(=O)c1ccc2cccc(C(C)C)c2c1 + water (O) → CC(C)c1cccc2ccc(C(=O)O)cc12 + methanol (CO): hydrolysis of the C(=O)-O bond | 20.4
COC(=O)c1ccc2cccc(C(C)C)c2c1 + chlorine (ClCl) → COC(=O)c1cc(Cl)c2cccc(C(C)C)c2c1 + hydrogen chloride (Cl): chlorination of the aromatic ring | -120.8
COC(=O)c1ccc2cccc(C(C)C)c2c1 + chlorine (ClCl) → CC(C)c1cccc2ccc(C(=O)OCCl)cc12 + hydrogen chloride (Cl): chlorination of a saturated carbon | -118.5
COC(=O)c1ccc2cccc(C(C)C)c2c1 + nitric acid (O[N+](=O)[O-]) → COC(=O)c1cc2c(C(C)C)cccc2cc1[N+](=O)[O-] + water (O): nitration of the aromatic ring with nitric acid | -101.5
COC(=O)c1ccc2cccc(C(C)C)c2c1 + nitric acid (O[N+](=O)[O-]) → COC(=O)c1ccc2cc([N+](=O)[O-])cc(C(C)C)c2c1 + water (O): nitration of the aromatic ring with nitric acid | -129.1
COC(=O)c1ccc2cccc(C(C)C)c2c1 + chlorine (ClCl) → COC(=O)c1cc2c(C(C)C)cccc2cc1Cl + hydrogen chloride (Cl): chlorination of the aromatic ring | -100.5